**Calculated reaction enthalpies from bond strengths (gas phase, 298.15 K, bond dissociation enthalpies in kJ/mol, ±2 kJ/mol)**

OCc1ccnc(Cl)c1 + Br → OCBr + Clc1ccccn1: ΔH 21.7 kJ/mol
  broken: C-C in OCc1ccnc(Cl)c1 415.4, Br-H in Br 364.7
  formed: C-Br in OCBr 287.5, C-H in Clc1ccccn1 470.9